Conformers (calculated, isolated molecules, atoms numbered as in the SMILES, hydrogens last, machine-learned potential, ±0.1 kcal/mol)

C[C@H](c1ccncn1)[C@@H]1CC[C@@H](Sc2ncc3n[nH]cc3n2)S1:

| conformer | shape | ΔE (kcal/mol) |
| --- | --- | --- |
| 1 | C1-C2-C3-C4 -40°; C1-C2-C9-C10 -180°; C11-C12-S13-C14 -77°; C12-S13-C14-N15 179° | 0.00 |
| 2 | C1-C2-C3-C4 -40°; C1-C2-C9-C10 -180°; C11-C12-S13-C14 -75°; C12-S13-C14-N15 -7° | 1.47 |
| 3 | C1-C2-C3-C4 -15°; C1-C2-C9-C10 54°; C11-C12-S13-C14 -76°; C12-S13-C14-N15 179° | 1.90 |
| 4 | C1-C2-C3-C4 -40°; C1-C2-C9-C10 -179°; C11-C12-S13-C14 -80°; C12-S13-C14-N15 -179° | 1.94 |

C[C@H](c1ccncn1)[C@H]1CCC[C@H]2CC[C@H]2N1:

| conformer | shape | ΔE (kcal/mol) |
| --- | --- | --- |
| 1 | C1-C2-C3-C4 126°; C1-C2-C9-C10 -73°; hydrogen bond N17-H···N8 2.17 Å | 0.00 |
| 2 | C1-C2-C3-C4 133°; C1-C2-C9-C10 -66°; hydrogen bond N17-H···N8 2.20 Å | 0.14 |
| 3 | C1-C2-C3-C4 -18°; C1-C2-C9-C10 -65° | 0.96 |
| 4 | C1-C2-C3-C4 115°; C1-C2-C9-C10 176° | 1.32 |
| 5 | C1-C2-C3-C4 133°; C1-C2-C9-C10 -71°; hydrogen bond N17-H···N8 2.26 Å | 1.96 |

C[C@H](c1ccnnc1)[C@H]1CCCC[C@H]2CCCC[C@H]21:

| conformer | shape | ΔE (kcal/mol) |
| --- | --- | --- |
| 1 | C1-C2-C3-C4 -66°; C1-C2-C9-C10 -174°; C13 on C14 axial; C9 on C19 equatorial | 0.00 |
| 2 | C1-C2-C3-C4 114°; C1-C2-C9-C10 -175°; C13 on C14 axial; C9 on C19 equatorial | 0.10 |
| 3 | C1-C2-C3-C4 -51°; C1-C2-C9-C10 61°; C13 on C14 axial; C9 on C19 equatorial | 1.38 |
| 4 | C1-C2-C3-C4 -69°; C1-C2-C9-C10 179° | 2.24 |

C[C@H](c1ccnnc1)[C@H]1CCCC[C@@H]2CCCC[C@H]21:

| conformer | shape | ΔE (kcal/mol) |
| --- | --- | --- |
| 1 | C1-C2-C3-C4 -68°; C1-C2-C9-C10 177°; C13 on C14 equatorial; C9 on C19 equatorial | 0.00 |
| 2 | C1-C2-C3-C4 -61°; C1-C2-C9-C10 -178°; C13 on C14 equatorial; C9 on C19 equatorial | 2.50 |
| 3 | C1-C2-C3-C4 113°; C1-C2-C9-C10 180°; C13 on C14 equatorial; C9 on C19 equatorial | 2.58 |
| 4 | C1-C2-C3-C4 -13°; C1-C2-C9-C10 -53°; C13 on C14 equatorial; C9 on C19 equatorial | 3.07 |
| 5 | C1-C2-C3-C4 165°; C1-C2-C9-C10 -53°; C13 on C14 equatorial; C9 on C19 equatorial | 3.51 |

C[C@H](c1ccnnc1)c1ncccc1CCCc1ccccn1:

| conformer | shape | ΔE (kcal/mol) |
| --- | --- | --- |
| 1 | C1-C2-C3-C4 -74°; C1-C2-C9-N10 29°; C13-C14-C15-C16 -95°; C14-C15-C16-C17 -177°; C15-C16-C17-C18 63° | 0.00 |
| 2 | C1-C2-C3-C4 -72°; C1-C2-C9-N10 37°; C13-C14-C15-C16 21°; C14-C15-C16-C17 62°; C15-C16-C17-C18 54° | 0.03 |
| 3 | C1-C2-C3-C4 106°; C1-C2-C9-N10 30°; C13-C14-C15-C16 -75°; C14-C15-C16-C17 -64°; C15-C16-C17-C18 -67° | 1.55 |
| 4 | C1-C2-C3-C4 -74°; C1-C2-C9-N10 50°; C13-C14-C15-C16 105°; C14-C15-C16-C17 -57°; C15-C16-C17-C18 -60° | 1.76 |
| 5 | C1-C2-C3-C4 -72°; C1-C2-C9-N10 32°; C13-C14-C15-C16 -92°; C14-C15-C16-C17 -180°; C15-C16-C17-C18 -62° | 1.91 |

C[C@H](c1ccnnc1/C=C/c1cnccn1)[C@H]1CO[C@H](C(F)F)C1:

| conformer | shape | ΔE (kcal/mol) |
| --- | --- | --- |
| 1 | C1-C2-C3-C4 -45°; N7-C8-C9-C10 8°; C9-C10-C11-C12 173°; C1-C2-C17-C18 179°; O19-C20-C21-F22 -65° | 0.00 |
| 2 | C1-C2-C3-C4 113°; N7-C8-C9-C10 0°; C9-C10-C11-C12 178°; C1-C2-C17-C18 173°; O19-C20-C21-F22 -65° | 0.75 |
| 3 | C1-C2-C3-C4 -43°; N7-C8-C9-C10 -15°; C9-C10-C11-C12 -179°; C1-C2-C17-C18 68°; O19-C20-C21-F22 -177° | 1.78 |
| 4 | C1-C2-C3-C4 -71°; N7-C8-C9-C10 141°; C9-C10-C11-C12 175°; C1-C2-C17-C18 -179°; O19-C20-C21-F22 -72° | 1.92 |
| 5 | C1-C2-C3-C4 -23°; N7-C8-C9-C10 -10°; C9-C10-C11-C12 -179°; C1-C2-C17-C18 -57°; O19-C20-C21-F22 57° | 2.67 |